Geometry and vibrations, computed (gas phase, Å, at the energy minimum)

CP(C)[C@]12OCCCC(O)(O)[C@@H]1CN[C@@H]2CCc1ccco1, C16H26NO4P:

48
CP(C)[C@]12OCCCC(O)(O)[C@@H]1CN[C@@H]2CCc1ccco1 C16H26NO4P
O 0.8923 -0.4179 1.9248
C 0.4299 1.5613 0.5270
C 0.2862 -2.4623 -4.0059
C 1.1164 -2.2404 -2.9549
H 1.6616 -0.4870 -0.3340
C 1.1812 -2.7684 -1.5667
H 0.0817 3.5386 3.2805
H 2.0489 1.8730 2.8200
H -0.7802 -2.1863 -0.8896
C 1.1131 1.6405 3.3308
C 0.2544 -2.0571 -0.5713
H -2.0499 2.3744 1.4898
C 0.7000 -1.5753 -5.0518
H 2.2127 -2.6919 -1.2185
C 0.8056 0.1520 3.2233
H 1.2809 1.8364 4.3924
H -2.8055 -1.9690 2.4479
H 1.5354 -0.4139 3.8003
H 0.4490 0.1266 -2.3258
H -0.9596 2.1269 3.2430
H -0.5266 -3.1666 -4.0296
C 1.7547 -0.8833 -4.5605
O 0.5917 3.8309 0.9005
H -0.7354 2.2478 -1.1821
O 2.0264 -1.2735 -3.2829
H -2.6990 0.9034 -0.6047
H 0.3778 -2.5426 0.3979
H 1.5091 1.6077 0.6877
H 0.9264 -3.8281 -1.5897
H 1.0026 2.1725 -1.4698
C -2.7286 -0.0846 -0.1501
C 0.5629 -0.5800 -0.4003
H 0.1018 4.6101 1.1796
N -0.0021 0.2767 -1.4354
C -0.0251 2.5383 2.8578
O -1.4995 3.0073 1.0113
H -0.1836 -0.0353 3.6578
H -1.0481 -2.0822 2.5817
H -2.3876 -0.8093 -0.8828
C 0.1656 1.6700 -0.9822
P -1.7507 -0.0818 1.3994
H -1.8502 -2.5332 1.0675
H 0.2743 -1.4736 -6.0340
C -0.1509 2.7179 1.3373
C -1.8682 -1.8423 1.9067
C 0.0664 0.1040 0.8886
H 2.4012 -0.1292 -4.9688
H -3.7589 -0.3013 0.1380

Harmonic vibrations (cm^-1): 2, 32, 66, 81, 86, 98, 106, 121, 137, 164, 176, 189, 206, 216, 228, 239, 249, 276, 283, 290, 297, 301, 337, 348, 361, 380, 420, 436, 468, 488, 506, 519, 558, 586, 600, 611, 635, 644, 661, 696, 697, 739, 743, 771, 814, 829, 833, 850, 865, 877, 878, 890, 899, 904, 924, 937, 959, 967, 970, 1006, 1016, 1029, 1045, 1047, 1064, 1076, 1084, 1098, 1107, 1122, 1129, 1154, 1159, 1166, 1176, 1177, 1202, 1224, 1233, 1245, 1250, 1270, 1284, 1303, 1316, 1320, 1329, 1335, 1347, 1361, 1365, 1374, 1383, 1394, 1412, 1418, 1423, 1429, 1438, 1454, 1460, 1464, 1472, 1476, 1477, 1481, 1485, 1492, 1503, 1537, 1547, 1640, 2903, 2996, 3035, 3038, 3040, 3042, 3043, 3048, 3051, 3056, 3084, 3091, 3095, 3096, 3096, 3110, 3126, 3127, 3143, 3160, 3256, 3267, 3291, 3570, 3722, 3810
Zero-point energy: 1079.8 kJ/mol
Entropy at 298.15 K (vibrations below 60 cm^-1 counted as 60): 638.9 J/(mol K)
Rotational constants (GHz): 0.454, 0.177, 0.161

CP(C)[C@H]1[C@H](C#Cn2nnnc2CN)[C@H]2SCO[C@@H]21, C11H16N5OPS:

35
CP(C)[C@H]1[C@H](C#Cn2nnnc2CN)[C@H]2SCO[C@@H]21 C11H16N5OPS
C 1.4088 4.2921 0.5923
C 0.6256 1.3588 0.9817
C 0.1408 0.6788 0.1143
C 0.1074 -4.4213 -0.4550
N 1.1763 2.1572 1.9229
O -3.0437 -2.3066 -1.3697
H 2.8444 5.6604 1.0100
H 0.3587 4.2938 0.2963
C 1.9805 -2.4905 0.3590
C -1.7977 -1.6671 -1.4357
H 2.3795 -1.4811 0.2654
N 1.9656 2.7297 3.7966
H 2.8164 -3.1879 0.3148
C -0.5506 -1.7355 -0.5344
H -2.3782 -0.2326 0.0038
S -3.2818 0.3186 -2.1333
H 1.9506 3.8033 -0.2188
H -0.8150 -1.8383 0.5208
C -0.4436 -0.1877 -0.8868
H 1.4881 -2.5874 1.3276
C -1.9954 -0.2449 -1.0165
P 0.8339 -2.8372 -1.0321
H -4.8870 -1.5559 -1.8265
N 1.8730 5.6556 0.7279
H -3.8004 -1.8020 -3.2348
H 1.3696 6.1162 1.4746
N 1.4553 1.7260 3.1934
C -3.8690 -1.4900 -2.1935
N 2.0422 3.8262 2.9812
H -0.1996 -4.3704 0.5905
H -0.7595 -4.6669 -1.0678
H 0.0469 -0.0640 -1.8524
C 1.5509 3.4562 1.8274
H -1.4339 -1.6868 -2.4720
H 0.8407 -5.2184 -0.5713

Harmonic vibrations (cm^-1): 3, 24, 32, 38, 44, 78, 86, 97, 118, 144, 184, 191, 192, 198, 212, 218, 265, 277, 284, 306, 330, 356, 385, 420, 460, 480, 529, 558, 578, 624, 664, 684, 690, 710, 729, 733, 747, 822, 847, 883, 902, 910, 926, 931, 952, 968, 976, 981, 1012, 1046, 1056, 1092, 1098, 1105, 1117, 1152, 1155, 1176, 1205, 1206, 1224, 1268, 1284, 1300, 1319, 1320, 1328, 1336, 1338, 1375, 1400, 1406, 1457, 1464, 1468, 1476, 1479, 1480, 1500, 1510, 1561, 1682, 2344, 2982, 3026, 3028, 3051, 3056, 3063, 3072, 3087, 3091, 3116, 3116, 3127, 3127, 3160, 3513, 3590
Zero-point energy: 716.0 kJ/mol
Entropy at 298.15 K (vibrations below 60 cm^-1 counted as 60): 622.2 J/(mol K)
Rotational constants (GHz): 0.432, 0.153, 0.123

CP(C)[C@H]1[C@@H](C#Cn2nnnc2CN)[C@H]2SCO[C@H]21, C11H16N5OPS:

35
CP(C)[C@H]1[C@@H](C#Cn2nnnc2CN)[C@H]2SCO[C@H]21 C11H16N5OPS
H 2.1663 -0.9198 -1.9933
H 1.1506 -3.0919 -1.9176
C 0.7305 -2.3849 -1.2074
H -1.7488 -0.2194 2.4044
N -1.2977 2.7477 3.7375
C -1.1104 1.7208 2.9472
H -0.6669 0.8119 -3.9566
N 0.2126 1.6503 2.6569
H 2.9020 -1.0603 0.2588
N -2.5269 1.1112 1.0039
S -0.2125 -2.8415 1.2680
C -0.1135 0.0031 -3.4807
C 1.8153 -1.0518 0.1849
C 1.2905 -0.0753 1.1179
C 1.3238 -0.9517 -1.2996
H 0.8248 -0.1462 -4.0175
N -0.0673 3.3119 3.9279
C 1.2273 -2.5034 0.2622
C -2.1357 0.8002 2.3728
H -0.7136 -0.9033 -3.5394
C -1.2770 -2.1845 -0.0548
O -0.6680 -2.5259 -1.2792
H -1.7355 1.0731 0.3697
H -1.3791 -1.1043 0.0445
C 0.8427 0.7595 1.8614
P 0.1633 0.4223 -1.7175
C 1.4044 1.7632 -1.8931
H 1.9773 -3.2656 0.4517
H 0.9185 2.6504 -2.2981
N 0.8475 2.6784 3.2949
H 2.2222 1.4746 -2.5555
H -2.9110 2.0458 0.9543
H -3.0117 0.8478 3.0148
H 1.8076 2.0183 -0.9137
H -2.2520 -2.6606 -0.0100

Harmonic vibrations (cm^-1): 30, 36, 49, 59, 78, 96, 106, 121, 132, 158, 176, 199, 204, 214, 226, 258, 273, 286, 293, 358, 376, 402, 438, 474, 501, 523, 554, 573, 636, 665, 674, 694, 708, 733, 736, 743, 779, 828, 838, 877, 884, 888, 905, 926, 932, 957, 964, 970, 981, 983, 1023, 1071, 1091, 1109, 1113, 1123, 1134, 1160, 1175, 1227, 1239, 1242, 1252, 1271, 1305, 1316, 1326, 1331, 1335, 1351, 1377, 1380, 1407, 1467, 1470, 1476, 1485, 1486, 1498, 1502, 1560, 1677, 2342, 3024, 3026, 3047, 3062, 3072, 3082, 3112, 3113, 3114, 3127, 3127, 3130, 3135, 3150, 3470, 3573
Zero-point energy: 718.8 kJ/mol
Entropy at 298.15 K (vibrations below 60 cm^-1 counted as 60): 599.7 J/(mol K)
Rotational constants (GHz): 0.479, 0.233, 0.204